Heats of reaction, calculated (isolated molecules, 298.15 K, ±2 kJ/mol):

reaction	heat of reaction (kJ/mol)	Gibbs energy of reaction (kJ/mol)
COC(O)(CN)C(N)=O + chlorine (ClCl) = NCC(O)(OCCl)C(N)=O + hydrogen chloride (Cl)	-130	-126
COC(O)(CN)C(N)=O + chlorine (ClCl) = COC(O)(C(N)=O)C(N)Cl + hydrogen chloride (Cl)	-124	-121
COC(O)(CN)C(N)=O + water (O) = COC(O)(CN)C(=O)O + ammonia (N)	26	24
COC(O)(CN)C(N)=O + methane (C) = acetamide (CC(N)=O) + COC(O)CN	33	14
COC(O)(CN)C(N)=O = COC(=CN)C(N)=O + water (O)	56	4
COC(O)(CN)C(N)=O + methane (C) = methylamine (CN) + COC(C)(O)C(N)=O	35	23
COC(O)(CO)CS + chlorine (ClCl) = COC(O)(CS)C(O)Cl + hydrogen chloride (Cl)	-127	-124
COC(O)(CO)CS = COC(=CO)CS + water (O)	73	23
COC(O)(CO)CS + methane (C) = CCS + COC(O)CO	32	20
COC(O)(CO)CS + chlorine (ClCl) = COC(O)(CO)C(S)Cl + hydrogen chloride (Cl)	-97	-94
COC(O)(CO)CS + methane (C) = methanol (CO) + COC(C)(O)CS	25	16
COC(O)(CO)CS = COC(=CS)CO + water (O)	81	31
COC(O)(CO)CS = COC(O)(C=O)CS + hydrogen ([H][H])	89	51
COC(O)(CO)P(C)C + chlorine (ClCl) = COC(O)(C(O)Cl)P(C)C + hydrogen chloride (Cl)	-139	-138
COC(O)(CO)P(C)C + methane (C) = ethanol (CCO) + COC(O)P(C)C	27	11
COC(O)(CO)P(C)C + methane (C) = methanol (CO) + COC(C)(O)P(C)C	27	15
COC(O)(CO)P(C)C = COC(=CO)P(C)C + water (O)	46	-5
COC(O)(CO)P(C)C + chlorine (ClCl) = CP(C)C(O)(CO)OCCl + hydrogen chloride (Cl)	-137	-134
COC(O)(CO)P(C)C = COC(O)(C=O)P(C)C + hydrogen ([H][H])	79	38
COC(O)(Cl)CF = COC(O)=CF + hydrogen chloride (Cl)	88	44
COC(O)(Cl)CF + methane (C) = fluoromethane (CF) + COC(C)(O)Cl	15	10
COC(O)(Cl)CF + methane (C) = CCF + COC(O)Cl	21	11
COC(O)(Cl)CF = COC(Cl)=CF + water (O)	103	54
COC(O)(Cl)CF + chlorine (ClCl) = OC(Cl)(CF)OCCl + hydrogen chloride (Cl)	-117	-113
COC(O)(Cl)CF + chlorine (ClCl) = COC(O)(Cl)C(F)Cl + hydrogen chloride (Cl)	-115	-112
COC(O)(Cl)CF + water (O) = COC(O)(O)CF + hydrogen chloride (Cl)	-10	-8
COC(O)(S)CC1CC1 + chlorine (ClCl) = COC(O)(S)CC1CC1Cl + hydrogen chloride (Cl)	-118	-113
COC(O)(S)CC1CC1 + hydrogen ([H][H]) = COC(O)(S)CC(C)C	-149	-113
COC(O)(S)CC1CC1 + chlorine (ClCl) = OC(S)(CC1CC1)OCCl + hydrogen chloride (Cl)	-126	-121
COC(O)(S)CC1CC1 = COC(S)=CC1CC1 + water (O)	63	15
COC(O)(S)CC1CC1 + methane (C) = methylcyclopropane (CC1CC1) + COC(C)(O)S	13	6
COC(O)(S)CC1CC1 + methane (C) = ethylcyclopropane (CCC1CC1) + COC(O)S	31	21
COC(O)(S)CC1CC1 + hydrogen ([H][H]) = CCCCC(O)(S)OC	-149	-116
COC(O)CBr = C=C(O)OC + hydrogen bromide (Br)	53	9
COC(O)CBr + chlorine (ClCl) = COC(O)(Cl)CBr + hydrogen chloride (Cl)	-134	-131
COC(O)CBr + methane (C) = bromoethane (CCBr) + COCO	30	20
COC(O)CBr + ammonia (N) = COC(O)CN + hydrogen bromide (Br)	7	11
COC(O)CBr + hydrogen chloride (Cl) = COC(O)CCl + hydrogen bromide (Br)	10	10
COC(O)CBr + chlorine (ClCl) = COC(O)C(Cl)Br + hydrogen chloride (Cl)	-104	-102
COC(O)CBr + methane (C) = bromomethane (CBr) + COC(C)O	13	7
COC(O)CBr = COC(=O)CBr + hydrogen ([H][H])	24	-15